## Bond dissociation enthalpies, computed (gas phase, 298.15 K, some bonds left out, ±1.9 kJ/mol)

### CC(C)(Br)CN

| bond | radicals formed | bond dissociation enthalpy (kJ/mol) |
| --- | --- | --- |
| C-C | methyl radical, [CH3] + C[C](Br)CN | 373 |
| C-Br | C[C](C)CN + bromine atom, [Br] | 303 |
| C-C | C[C](C)Br + [CH2]N | 343 |
| C-N | [CH2]C(C)(C)Br + amino radical, [NH2] | 354 |
| C-H | [CH2]C(C)(Br)CN + hydrogen atom, [H] | 416 |
| N-H | CC(C)(Br)C[NH] + hydrogen atom, [H] | 419 |

### CC=CCN[N+](=O)[O-]

| bond | radicals formed | bond dissociation enthalpy (kJ/mol) |
| --- | --- | --- |
| C-C | methyl radical, [CH3] + [CH]=CCN[N+](=O)[O-] | 428 |
| C-C | [CH]=CC + [CH2]N[N+](=O)[O-] | 400 |
| C-N | [CH2]C=CC + [NH][N+](=O)[O-] | 320 |
| C-H | [CH2]C=CCN[N+](=O)[O-] + hydrogen atom, [H] | 367 |
| C-H | C[C]=CCN[N+](=O)[O-] + hydrogen atom, [H] | 452 |
| C-H | CC=[C]CN[N+](=O)[O-] + hydrogen atom, [H] | 460 |
| C-H | CC=C[CH]N[N+](=O)[O-] + hydrogen atom, [H] | 343 |
| N-H | CC=CC[N][N+](=O)[O-] + hydrogen atom, [H] | 422 |
| N-N | CC=CC[NH] + O=[N+][O-] | 215 |

### O=C1CC(S)C(=O)N1

| bond | radicals formed | bond dissociation enthalpy (kJ/mol) |
| --- | --- | --- |
| C-S | O=C1[CH]CC(=O)N1 + sulfanyl radical, [SH] | 282 |
| C-H | O=C1[CH]C(S)C(=O)N1 + hydrogen atom, [H] | 400 |
| C-H | O=C1C[C](S)C(=O)N1 + hydrogen atom, [H] | 347 |
| S-H | O=C1CC([S])C(=O)N1 + hydrogen atom, [H] | 374 |

### [N-]=[N+]=CCC1CC1

| bond | radicals formed | bond dissociation enthalpy (kJ/mol) |
| --- | --- | --- |
| C-C | [CH]=[N+]=[N-] + [CH2]C1CC1 | 348 |
| C-C | [CH2]C=[N+]=[N-] + [CH]1CC1 | 336 |
| C-H | [N-]=[N+]=[C]CC1CC1 + hydrogen atom, [H] | 399 |
| C-H | [N-]=[N+]=C[CH]C1CC1 + hydrogen atom, [H] | 302 |
| C-H | [N-]=[N+]=CC[C]1CC1 + hydrogen atom, [H] | 445 |
| C-H | [N-]=[N+]=CCC1[CH]C1 + hydrogen atom, [H] | 456 |

### OCOc1nnn[nH]1

| bond | radicals formed | bond dissociation enthalpy (kJ/mol) |
| --- | --- | --- |
| C-O | hydroxyl radical, [OH] + [CH2]Oc1nnn[nH]1 | 431 |
| C-O | [CH2]O + [O]c1nnn[nH]1 | 317 |
| C-O | [O]CO + [c]1nnn[nH]1 | 473 |
| O-H | [O]COc1nnn[nH]1 + hydrogen atom, [H] | 456 |
| C-H | O[CH]Oc1nnn[nH]1 + hydrogen atom, [H] | 413 |
| N-H | OCOC1=NN=N[N]1 + hydrogen atom, [H] | 430 |

### C=NC(=O)CN(C)C

| bond | radicals formed | bond dissociation enthalpy (kJ/mol) |
| --- | --- | --- |
| C-N | C=[N] + CN(C)C[C]=O | 299 |
| C-C | C=N[C]=O + [CH2]N(C)C | 252 |
| C-N | [CH2]C(=O)N=C + C[N]C | 304 |
| C-N | C=NC(=O)C[N]C + methyl radical, [CH3] | 329 |
| C-H | [CH]=NC(=O)CN(C)C + hydrogen atom, [H] | 408 |
| C-H | C=NC(=O)[CH]N(C)C + hydrogen atom, [H] | 313 |
| C-H | [CH2]N(C)CC(=O)N=C + hydrogen atom, [H] | 388 |

### COCC=NCS

| bond | radicals formed | bond dissociation enthalpy (kJ/mol) |
| --- | --- | --- |
| C-O | methyl radical, [CH3] + [O]CC=NCS | 351 |
| C-O | methoxy radical, C[O] + [CH2]C=NCS | 304 |
| C-C | [CH2]OC + [CH]=NCS | 361 |
| C-N | COCC=[N] + [CH2]S | 286 |
| C-S | [CH2]N=CCOC + sulfanyl radical, [SH] | 261 |
| C-H | [CH2]OCC=NCS + hydrogen atom, [H] | 405 |
| C-H | CO[CH]C=NCS + hydrogen atom, [H] | 341 |
| C-H | COC[C]=NCS + hydrogen atom, [H] | 408 |
| C-H | COCC=N[CH]S + hydrogen atom, [H] | 343 |
| S-H | COCC=NC[S] + hydrogen atom, [H] | 366 |